# Computed bond strengths (gas phase, 298.15 K, some bonds left out, machine-learned potential, ±1.9 kJ/mol)

## OCc1conn1

bond	radicals formed	bond dissociation enthalpy (kJ/mol)
C-C	[CH2]O + [c]1conn1	456.6
O-H	[O]Cc1conn1 + hydrogen atom ([H])	443.3
C-H	O[CH]c1conn1 + hydrogen atom ([H])	356.0
C-O	hydroxyl radical ([OH]) + [CH2]c1conn1	346.8

## OCc1n[nH]nc1S

bond	radicals formed	bond dissociation enthalpy (kJ/mol)
C-C	[CH2]O + Sc1[c]n[nH]n1	457.5
O-H	[O]Cc1n[nH]nc1S + hydrogen atom ([H])	445.8
N-H	OCC1=N[N]N=C1S + hydrogen atom ([H])	417.5
C-S	OCc1[c]n[nH]n1 + sulfanyl radical ([SH])	399.1
C-H	O[CH]c1n[nH]nc1S + hydrogen atom ([H])	353.2
C-O	hydroxyl radical ([OH]) + [CH2]c1n[nH]nc1S	352.5
S-H	OCc1n[nH]nc1[S] + hydrogen atom ([H])	338.5

## OCc1nc(F)ns1

bond	radicals formed	bond dissociation enthalpy (kJ/mol)
C-F	OCc1n[c]ns1 + fluorine atom ([F])	538.6
O-H	[O]Cc1nc(F)ns1 + hydrogen atom ([H])	443.7
C-C	[CH2]O + Fc1n[c]sn1	430.6
C-O	hydroxyl radical ([OH]) + [CH2]c1nc(F)ns1	341.2
C-H	O[CH]c1nc(F)ns1 + hydrogen atom ([H])	330.7

## OCc1nc(NO)c[nH]1

bond	radicals formed	bond dissociation enthalpy (kJ/mol)
C-H	OCc1nc(NO)[c][nH]1 + hydrogen atom ([H])	478.0
C-C	[CH2]O + ONc1c[nH][c]n1	445.2
O-H	[O]Cc1nc(NO)c[nH]1 + hydrogen atom ([H])	437.9
C-N	OCc1n[c]c[nH]1 + [NH]O	373.3
C-H	O[CH]c1nc(NO)c[nH]1 + hydrogen atom ([H])	350.7
N-H	OCC1=NC(NO)=C[N]1 + hydrogen atom ([H])	348.9
C-O	hydroxyl radical ([OH]) + [CH2]c1nc(NO)c[nH]1	335.9
N-H	OCc1nc([N]O)c[nH]1 + hydrogen atom ([H])	305.1
O-H	[O]Nc1c[nH]c(CO)n1 + hydrogen atom ([H])	298.0
N-O	[NH]c1c[nH]c(CO)n1 + hydroxyl radical ([OH])	190.5